Enthalpies of isomers of C12H11FN4 (computed, isolated molecules, 298.15 K, from a machine-learned potential, ±3 kJ/mol):

| isomer | relative enthalpy (kJ/mol) |
| --- | --- |
| CNc1ncc2ccc3c(F)[nH]c(C)c3c2n1 | 0 |
| CN(C)c1c(F)c2n[nH]nc2c2ccccc12 | 140 |